Calculated positions (Å) and forces (eV/Å, ±0.009), one bond to hydrogen stretched or pressed. Atoms in the order of the SMILES, hydrogens last

molecule,bond,relaxed length (Å),length (Å),"force on H, away from its neighbour (eV/Å)",energy above the relaxed shape (eV)
C/N=C(\C#N)CB(O)O,C6–H13,1.094,0.963,6.225,0.358
C[S@@](=O)[C@H]1N[C@@H]1CCO,N5–H14,1.015,1.217,-4.553,0.574

# C/N=C(\C#N)CB(O)O

Positions:
C1 1.599 -0.421 1.858
N2 0.844 0.009 0.698
C3 -0.272 -0.532 0.406
C4 -0.840 -1.603 1.220
N5 -1.312 -2.452 1.850
C6 -1.094 -0.122 -0.780
B7 -0.522 1.043 -1.698
O8 -1.301 1.394 -2.759
O9 0.654 1.669 -1.477
H10 1.727 0.437 2.516
H11 2.587 -0.730 1.525
H12 1.130 -1.235 2.412
H13 -1.253 -0.903 -1.321
H14 -2.090 0.160 -0.425
H15 -0.901 2.100 -3.270
H16 1.066 1.294 -0.680

Forces:
C1 -0.013 0.005 0.025
N2 0.022 0.002 0.021
C3 0.009 0.087 0.058
C4 0.032 0.044 -0.037
N5 -0.028 -0.046 0.029
C6 0.930 4.792 3.319
B7 -0.003 0.080 0.073
O8 -0.016 -0.048 0.021
O9 0.011 -0.001 -0.002
H10 0.002 -0.008 -0.013
H11 0.021 -0.003 -0.008
H12 0.000 0.002 -0.003
H13 -1.016 -5.037 -3.514
H14 0.031 0.101 0.059
H15 0.024 0.026 -0.022
H16 -0.009 0.004 -0.006

# C[S@@](=O)[C@H]1N[C@@H]1CCO

Positions:
C1 0.705 -2.299 2.063
S2 1.390 -1.259 0.775
O3 1.130 -1.952 -0.522
C4 0.134 -0.003 0.807
N5 0.404 1.268 1.474
C6 0.426 1.198 0.004
C7 -0.660 1.724 -0.885
C8 -0.705 0.912 -2.180
O9 -1.050 -0.440 -1.966
H10 -0.300 -2.595 1.767
H11 1.344 -3.173 2.157
H12 0.697 -1.735 2.994
H13 -0.873 -0.403 0.771
H14 -0.650 1.735 1.864
H15 1.434 1.288 -0.389
H16 -0.489 2.776 -1.122
H17 -1.625 1.643 -0.378
H18 -1.466 1.326 -2.838
H19 0.258 0.994 -2.695
H20 -0.283 -0.930 -1.638

Forces:
C1 0.006 -0.009 -0.015
S2 -0.002 -0.023 0.025
O3 0.003 0.010 0.003
C4 -0.163 -0.025 -0.035
N5 -3.570 1.827 1.638
C6 -0.214 0.030 0.024
C7 0.002 -0.026 -0.060
C8 0.008 0.020 -0.007
O9 0.005 -0.014 -0.002
H10 0.005 0.000 0.004
H11 -0.006 0.004 -0.005
H12 0.000 0.008 0.010
H13 0.024 -0.022 -0.019
H14 3.865 -1.807 -1.600
H15 0.027 0.030 0.026
H16 0.008 0.004 0.006
H17 0.025 -0.010 0.013
H18 -0.002 -0.001 -0.008
H19 -0.009 -0.004 -0.001
H20 -0.011 0.007 0.003